## Reaction thermochemistry, calculated (isolated molecules, 298.15 K, ±0.6 kcal/mol)

{"reaction": "CC(=O)c1nc(O)c[nH]1 + CO -> COC(C)(O)c1nc(O)c[nH]1", "reaction_enthalpy_kcal_per_mol": -4.9}